## Deprotonation enthalpies (computed, isolated molecules, 298.15 K, from a machine-learned potential, ±3 kJ/mol)

### O=CCC(Cc1ccco1)c1cccs1

ion formed	atom	deprotonation enthalpy (kJ/mol)
O=C[CH-]C(Cc1ccco1)c1cccs1	C	1480

### CC(C)C(Nc1nc(P(C)C)ns1)c1nncn1C(=O)O

ion formed	atom	deprotonation enthalpy (kJ/mol)
CC(C)C(Nc1nc(P(C)C)ns1)c1nncn1C(=O)[O-]	O	1268

### C#CCOP(OC)OC

ion formed	atom	deprotonation enthalpy (kJ/mol)
[C-]#CCOP(OC)OC	C	1542